Bond dissociation enthalpy by substituent, computed (gas phase, 298.15 K, ±2 kJ/mol):

| substituent | molecule | product | bond dissociation enthalpy (kJ/mol) |
| --- | --- | --- | --- |
| isopropyl | CC(C)CCc1cccc(N(C)C)c1 | CC(C)CCc1[c]c(N(C)C)ccc1 + [H] | 463.5 |
| ethyl | CCCCc1cccc(N(C)C)c1 | CCCCc1[c]c(N(C)C)ccc1 + [H] | 464.3 |
| methyl | CCCc1cccc(N(C)C)c1 | CCCc1[c]c(N(C)C)ccc1 + [H] | 464.4 |
| benzyl | CN(C)c1cccc(CCCc2ccccc2)c1 | CN(C)c1[c]c(CCCc2ccccc2)ccc1 + [H] | 464.6 |
| tert-butyl | CN(C)c1cccc(CCC(C)(C)C)c1 | CN(C)c1[c]c(CCC(C)(C)C)ccc1 + [H] | 464.7 |
| H | CCc1cccc(N(C)C)c1 | CCc1[c]c(N(C)C)ccc1 + [H] | 464.7 |
| hydroxymethyl | CN(C)c1cccc(CCCO)c1 | CN(C)c1[c]c(CCCO)ccc1 + [H] | 464.9 |
| vinyl | C=CCCc1cccc(N(C)C)c1 | C=CCCc1[c]c(N(C)C)ccc1 + [H] | 465.0 |
| hydroxy | CN(C)c1cccc(CCO)c1 | CN(C)c1[c]c(CCO)ccc1 + [H] | 465.0 |
| cyclopropyl | CN(C)c1cccc(CCC2CC2)c1 | CN(C)c1[c]c(CCC2CC2)ccc1 + [H] | 465.0 |
| ethynyl | C#CCCc1cccc(N(C)C)c1 | C#CCCc1[c]c(N(C)C)ccc1 + [H] | 465.1 |
| methoxy | COCCc1cccc(N(C)C)c1 | COCCc1[c]c(N(C)C)ccc1 + [H] | 465.2 |
| dimethylamino | CN(C)CCc1cccc(N(C)C)c1 | CN(C)CCc1[c]c(N(C)C)ccc1 + [H] | 465.2 |
| acetamido | CC(=O)NCCc1cccc(N(C)C)c1 | CC(=O)NCCc1[c]c(N(C)C)ccc1 + [H] | 465.2 |
| phenyl | CN(C)c1cccc(CCc2ccccc2)c1 | CN(C)c1[c]c(CCc2ccccc2)ccc1 + [H] | 465.4 |
| mercapto | CN(C)c1cccc(CCS)c1 | CN(C)c1[c]c(CCS)ccc1 + [H] | 465.4 |
| chloro | CN(C)c1cccc(CCCl)c1 | CN(C)c1[c]c(CCCl)ccc1 + [H] | 465.4 |
| formyl | CN(C)c1cccc(CCC=O)c1 | CN(C)c1[c]c(CCC=O)ccc1 + [H] | 465.5 |
| fluoro | CN(C)c1cccc(CCF)c1 | CN(C)c1[c]c(CCF)ccc1 + [H] | 465.5 |
| aminomethyl | CN(C)c1cccc(CCCN)c1 | CN(C)c1[c]c(CCCN)ccc1 + [H] | 465.5 |
| bromo | CN(C)c1cccc(CCBr)c1 | CN(C)c1[c]c(CCBr)ccc1 + [H] | 465.7 |
| trifluoromethyl | CN(C)c1cccc(CCC(F)(F)F)c1 | CN(C)c1[c]c(CCC(F)(F)F)ccc1 + [H] | 465.8 |
| methylthio | CSCCc1cccc(N(C)C)c1 | CSCCc1[c]c(N(C)C)ccc1 + [H] | 465.9 |
| amino | CN(C)c1cccc(CCN)c1 | CN(C)c1[c]c(CCN)ccc1 + [H] | 466.0 |
| methoxycarbonyl | COC(=O)CCc1cccc(N(C)C)c1 | COC(=O)CCc1[c]c(N(C)C)ccc1 + [H] | 466.1 |
| cyano | CN(C)c1cccc(CCC#N)c1 | CN(C)c1[c]c(CCC#N)ccc1 + [H] | 466.2 |
| acetoxy | CC(=O)OCCc1cccc(N(C)C)c1 | CC(=O)OCCc1[c]c(N(C)C)ccc1 + [H] | 466.3 |
| carboxy | CN(C)c1cccc(CCC(=O)O)c1 | CN(C)c1[c]c(CCC(=O)O)ccc1 + [H] | 466.6 |
| nitro | CN(C)c1cccc(CC[N+](=O)[O-])c1 | CN(C)c1[c]c(CC[N+](=O)[O-])ccc1 + [H] | 467.0 |
| acetyl | CC(=O)CCc1cccc(N(C)C)c1 | CC(=O)CCc1[c]c(N(C)C)ccc1 + [H] | 467.0 |
| carbamoyl | CN(C)c1cccc(CCC(N)=O)c1 | CN(C)c1[c]c(CCC(N)=O)ccc1 + [H] | 467.1 |
| methylsulfonyl | CN(C)c1cccc(CCS(C)(=O)=O)c1 | CN(C)c1[c]c(CCS(C)(=O)=O)ccc1 + [H] | 467.2 |

| substituent | molecule | product | bond dissociation enthalpy (kJ/mol) |
| --- | --- | --- | --- |
| amino | CN(CN)C(=O)CBr | [CH2]N(CN)C(=O)CBr + [H] | 384.7 |
| tert-butyl | CN(CC(C)(C)C)C(=O)CBr | [CH2]N(CC(C)(C)C)C(=O)CBr + [H] | 385.3 |
| cyclopropyl | CN(CC1CC1)C(=O)CBr | [CH2]N(CC1CC1)C(=O)CBr + [H] | 385.9 |
| aminomethyl | CN(CCN)C(=O)CBr | [CH2]N(CCN)C(=O)CBr + [H] | 386.1 |
| isopropyl | CC(C)CN(C)C(=O)CBr | [CH2]N(CC(C)C)C(=O)CBr + [H] | 386.1 |
| ethyl | CCCN(C)C(=O)CBr | [CH2]N(CCC)C(=O)CBr + [H] | 386.3 |
| methyl | CCN(C)C(=O)CBr | [CH2]N(CC)C(=O)CBr + [H] | 386.7 |
| H | CN(C)C(=O)CBr | [CH2]N(C)C(=O)CBr + [H] | 387.5 |
| dimethylamino | CN(C)CN(C)C(=O)CBr | [CH2]N(CN(C)C)C(=O)CBr + [H] | 388.9 |
| benzyl | CN(CCc1ccccc1)C(=O)CBr | [CH2]N(CCc1ccccc1)C(=O)CBr + [H] | 389.1 |
| hydroxymethyl | CN(CCO)C(=O)CBr | [CH2]N(CCO)C(=O)CBr + [H] | 389.2 |
| hydroxy | CN(CO)C(=O)CBr | [CH2]N(CO)C(=O)CBr + [H] | 389.3 |
| fluoromethyl | CN(CCF)C(=O)CBr | [CH2]N(CCF)C(=O)CBr + [H] | 389.9 |
| phenyl | CN(Cc1ccccc1)C(=O)CBr | [CH2]N(Cc1ccccc1)C(=O)CBr + [H] | 390.1 |
| 4-chlorophenyl | CN(Cc1ccc(Cl)cc1)C(=O)CBr | [CH2]N(Cc1ccc(Cl)cc1)C(=O)CBr + [H] | 390.1 |
| acetamido | CC(=O)NCN(C)C(=O)CBr | [CH2]N(CNC(C)=O)C(=O)CBr + [H] | 391.2 |
| ethynyl | C#CCN(C)C(=O)CBr | C#CCN([CH2])C(=O)CBr + [H] | 391.6 |
| carbamoyl | CN(CC(N)=O)C(=O)CBr | [CH2]N(CC(N)=O)C(=O)CBr + [H] | 391.7 |
| methoxy | COCN(C)C(=O)CBr | [CH2]N(COC)C(=O)CBr + [H] | 391.8 |
| vinyl | C=CCN(C)C(=O)CBr | [CH2]N(CC=C)C(=O)CBr + [H] | 391.8 |
| methylthio | CSCN(C)C(=O)CBr | [CH2]N(CSC)C(=O)CBr + [H] | 392.1 |
| acetyl | CC(=O)CN(C)C(=O)CBr | [CH2]N(CC(C)=O)C(=O)CBr + [H] | 392.5 |
| mercapto | CN(CS)C(=O)CBr | [CH2]N(CS)C(=O)CBr + [H] | 393.0 |
| methoxycarbonyl | COC(=O)CN(C)C(=O)CBr | [CH2]N(CC(=O)OC)C(=O)CBr + [H] | 393.4 |
| trifluoromethyl | CN(CC(F)(F)F)C(=O)CBr | [CH2]N(CC(F)(F)F)C(=O)CBr + [H] | 393.8 |
| cyano | CN(CC#N)C(=O)CBr | [CH2]N(CC#N)C(=O)CBr + [H] | 394.7 |
| formyl | CN(CC=O)C(=O)CBr | [CH2]N(CC=O)C(=O)CBr + [H] | 395.4 |
| bromo | CN(CBr)C(=O)CBr | [CH2]N(CBr)C(=O)CBr + [H] | 395.9 |
| methylsulfonyl | CN(CS(C)(=O)=O)C(=O)CBr | [CH2]N(CS(C)(=O)=O)C(=O)CBr + [H] | 396.0 |
| carboxy | CN(CC(=O)O)C(=O)CBr | [CH2]N(CC(=O)O)C(=O)CBr + [H] | 396.5 |
| fluoro | CN(CF)C(=O)CBr | [CH2]N(CF)C(=O)CBr + [H] | 399.0 |
| chloro | CN(CCl)C(=O)CBr | [CH2]N(CCl)C(=O)CBr + [H] | 399.3 |
| nitro | CN(C[N+](=O)[O-])C(=O)CBr | [CH2]N(C[N+](=O)[O-])C(=O)CBr + [H] | 400.4 |
| acetoxy | CC(=O)OCN(C)C(=O)CBr | [CH2]N(COC(C)=O)C(=O)CBr + [H] | 401.4 |